A distorted molecule, calculated positions (Å), relaxed positions (Å), forces (eV/Å, ±0.009) and work on the way back, half of force times distance (eV). Atoms in the order of the SMILES, hydrogens last

C#CCCc1cccc(C)c1

| atom | x (Å) | y (Å) | z (Å) | x0 (Å) | y0 (Å) | z0 (Å) | Fx (eV/Å) | Fy (eV/Å) | Fz (eV/Å) | work (eV) |
| --- | --- | --- | --- | --- | --- | --- | --- | --- | --- | --- |
| C1 | -0.703 | 4.893 | 0.307 | -0.703 | 4.893 | 0.307 | 0.006 | -0.023 | 0.007 | 0.000 |
| C2 | -0.524 | 3.721 | 0.526 | -0.524 | 3.721 | 0.526 | 0.003 | 0.014 | -0.015 | 0.000 |
| C3 | -0.326 | 2.289 | 0.739 | -0.326 | 2.289 | 0.739 | -0.110 | -0.022 | 0.088 | 0.000 |
| C4 | -0.733 | 1.464 | -0.491 | -0.733 | 1.464 | -0.491 | -3.317 | -1.861 | 4.751 | 0.000 |
| C5 | -0.524 | -0.007 | -0.255 | -0.524 | -0.007 | -0.255 | -0.092 | -0.008 | 0.087 | 0.000 |
| C6 | -1.536 | -0.790 | 0.299 | -1.536 | -0.790 | 0.299 | 0.021 | -0.028 | 0.002 | 0.000 |
| C7 | -1.314 | -2.136 | 0.564 | -1.314 | -2.136 | 0.564 | 0.008 | 0.026 | -0.017 | 0.000 |
| C8 | -0.081 | -2.711 | 0.277 | -0.081 | -2.711 | 0.277 | -0.025 | -0.010 | 0.001 | 0.000 |
| C9 | 0.944 | -1.949 | -0.282 | 0.944 | -1.949 | -0.282 | 0.007 | -0.023 | -0.003 | 0.000 |
| C10 | 2.265 | -2.574 | -0.632 | 2.265 | -2.574 | -0.632 | -0.001 | -0.014 | 0.012 | 0.000 |
| C11 | 0.705 | -0.600 | -0.537 | 0.705 | -0.600 | -0.537 | -0.006 | 0.016 | -0.005 | 0.000 |
| H12 | -0.856 | 5.927 | 0.126 | -0.856 | 5.927 | 0.126 | -0.001 | 0.009 | 0.001 | 0.000 |
| H13 | -0.909 | 1.965 | 1.603 | -0.909 | 1.965 | 1.603 | 0.022 | 0.017 | 0.004 | 0.000 |
| H14 | 0.720 | 2.096 | 0.976 | 0.720 | 2.096 | 0.976 | 0.032 | -0.005 | 0.001 | 0.000 |
| H15 | -0.217 | 1.756 | -1.244 | -0.146 | 1.796 | -1.347 | 3.463 | 1.934 | -5.001 | 0.419 |
| H16 | -1.780 | 1.664 | -0.719 | -1.780 | 1.664 | -0.719 | -0.037 | -0.038 | 0.089 | 0.000 |
| H17 | -2.498 | -0.344 | 0.520 | -2.498 | -0.344 | 0.520 | 0.005 | 0.003 | 0.000 | 0.000 |
| H18 | -2.103 | -2.737 | 0.991 | -2.103 | -2.737 | 0.991 | -0.008 | -0.020 | 0.013 | 0.000 |
| H19 | 0.086 | -3.760 | 0.485 | 0.086 | -3.760 | 0.485 | 0.008 | 0.005 | 0.001 | 0.000 |
| H20 | 3.077 | -1.856 | -0.529 | 3.077 | -1.856 | -0.529 | 0.002 | -0.007 | -0.005 | 0.000 |
| H21 | 2.263 | -2.927 | -1.664 | 2.263 | -2.927 | -1.664 | 0.006 | 0.005 | 0.005 | 0.000 |
| H22 | 2.477 | -3.428 | 0.009 | 2.477 | -3.428 | 0.009 | -0.003 | 0.021 | -0.013 | 0.000 |
| H23 | 1.495 | 0.004 | -0.969 | 1.495 | 0.004 | -0.969 | 0.016 | 0.008 | -0.004 | 0.000 |

Sum of the work: 0.419 eV. Energy above the relaxed shape: 0.368 eV